Bond dissociation enthalpies, calculated (isolated molecules, 298.15 K, some bonds left out, ±2 kJ/mol)

CC(=O)Nc1cc(-c2ccccc2)no1:

| bond | radicals formed | bond dissociation enthalpy (kJ/mol) |
| --- | --- | --- |
| C-C | CC(=O)Nc1c[c]no1 + [c]1ccccc1 | 515 |
| C-H | CC(=O)Nc1[c]c(-c2ccccc2)no1 + [H] | 511 |
| C-N | CC([NH])=O + [c]1cc(-c2ccccc2)no1 | 493 |
| C-H | CC(=O)Nc1cc(-c2cc[c]cc2)no1 + [H] | 472 |
| C-H | CC(=O)Nc1cc(-c2[c]cccc2)no1 + [H] | 472 |
| C-H | CC(=O)Nc1cc(-c2c[c]ccc2)no1 + [H] | 472 |
| C-H | [CH2]C(=O)Nc1cc(-c2ccccc2)no1 + [H] | 409 |
| N-H | CC(=O)[N]c1cc(-c2ccccc2)no1 + [H] | 393 |
| C-C | [CH3] + O=[C]Nc1cc(-c2ccccc2)no1 | 378 |
| C-N | C[C]=O + [NH]c1cc(-c2ccccc2)no1 | 329 |

CC(=O)Nc1cc(Br)on1:

| bond | radicals formed | bond dissociation enthalpy (kJ/mol) |
| --- | --- | --- |
| C-H | CC(=O)Nc1[c]c(Br)on1 + [H] | 515 |
| C-N | CC([NH])=O + Brc1c[c]no1 | 485 |
| N-H | CC(=O)[N]c1cc(Br)on1 + [H] | 431 |
| C-H | [CH2]C(=O)Nc1cc(Br)on1 + [H] | 411 |
| C-C | [CH3] + O=[C]Nc1cc(Br)on1 | 377 |
| C-N | C[C]=O + [NH]c1cc(Br)on1 | 366 |
| C-Br | CC(=O)Nc1c[c]on1 + [Br] | 354 |

CC(=O)Nc1cc(C#N)no1:

| bond | radicals formed | bond dissociation enthalpy (kJ/mol) |
| --- | --- | --- |
| C-C | CC(=O)Nc1c[c]no1 + [C]#N | 554 |
| C-H | CC(=O)Nc1[c]c(C#N)no1 + [H] | 519 |
| C-N | CC([NH])=O + N#Cc1c[c]on1 | 498 |
| C-H | [CH2]C(=O)Nc1cc(C#N)no1 + [H] | 410 |
| N-H | CC(=O)[N]c1cc(C#N)no1 + [H] | 403 |
| C-C | [CH3] + N#Cc1cc(N[C]=O)on1 | 382 |
| C-N | C[C]=O + N#Cc1cc([NH])on1 | 336 |

CC(=O)Nc1cc(C(=O)O)no1:

| bond | radicals formed | bond dissociation enthalpy (kJ/mol) |
| --- | --- | --- |
| C-H | CC(=O)Nc1[c]c(C(=O)O)no1 + [H] | 521 |
| C-N | CC([NH])=O + O=C(O)c1c[c]on1 | 495 |
| O-H | CC(=O)Nc1cc(C([O])=O)no1 + [H] | 465 |
| C-O | CC(=O)Nc1cc([C]=O)no1 + [OH] | 458 |
| C-C | CC(=O)Nc1c[c]no1 + O=[C]O | 444 |
| C-H | [CH2]C(=O)Nc1cc(C(=O)O)no1 + [H] | 410 |
| N-H | CC(=O)[N]c1cc(C(=O)O)no1 + [H] | 399 |
| C-C | [CH3] + O=[C]Nc1cc(C(=O)O)no1 | 381 |
| C-N | C[C]=O + [NH]c1cc(C(=O)O)no1 | 332 |

CC(=O)Nc1cc(C(C)(C)C)on1:

| bond | radicals formed | bond dissociation enthalpy (kJ/mol) |
| --- | --- | --- |
| C-H | CC(=O)Nc1[c]c(C(C)(C)C)on1 + [H] | 510 |
| C-N | CC([NH])=O + CC(C)(C)c1c[c]no1 | 484 |
| C-C | CC(=O)Nc1c[c]on1 + C[C](C)C | 458 |
| C-H | [CH2]C(C)(C)c1cc(NC(C)=O)no1 + [H] | 431 |
| N-H | CC(=O)[N]c1cc(C(C)(C)C)on1 + [H] | 426 |
| C-H | [CH2]C(=O)Nc1cc(C(C)(C)C)on1 + [H] | 410 |
| C-C | [CH3] + CC(C)(C)c1cc(N[C]=O)no1 | 374 |
| C-N | C[C]=O + CC(C)(C)c1cc([NH])no1 | 362 |
| C-C | C[C](C)c1cc(NC(C)=O)no1 + [CH3] | 314 |

CC(=O)Nc1cc(C(C)C)on1:

| bond | radicals formed | bond dissociation enthalpy (kJ/mol) |
| --- | --- | --- |
| C-H | CC(=O)Nc1[c]c(C(C)C)on1 + [H] | 510 |
| C-N | CC([NH])=O + CC(C)c1c[c]no1 | 486 |
| C-C | CC(=O)Nc1c[c]on1 + C[CH]C | 463 |
| C-H | [CH2]C(C)c1cc(NC(C)=O)no1 + [H] | 431 |
| N-H | CC(=O)[N]c1cc(C(C)C)on1 + [H] | 426 |
| C-H | [CH2]C(=O)Nc1cc(C(C)C)on1 + [H] | 410 |
| C-C | [CH3] + CC(C)c1cc(N[C]=O)no1 | 374 |
| C-N | C[C]=O + CC(C)c1cc([NH])no1 | 362 |
| C-H | C[C](C)c1cc(NC(C)=O)no1 + [H] | 354 |
| C-C | C[CH]c1cc(NC(C)=O)no1 + [CH3] | 320 |

CC(=O)Nc1cc(C)no1:

| bond | radicals formed | bond dissociation enthalpy (kJ/mol) |
| --- | --- | --- |
| C-N | CC([NH])=O + Cc1c[c]on1 | 491 |
| C-C | CC(=O)Nc1c[c]no1 + [CH3] | 459 |
| C-H | [CH2]C(=O)Nc1cc(C)no1 + [H] | 410 |
| N-H | CC(=O)[N]c1cc(C)no1 + [H] | 393 |
| C-H | [CH2]c1cc(NC(C)=O)on1 + [H] | 392 |

CC(=O)Nc1cc(C)on1:

| bond | radicals formed | bond dissociation enthalpy (kJ/mol) |
| --- | --- | --- |
| C-H | CC(=O)Nc1[c]c(C)on1 + [H] | 511 |
| C-N | CC([NH])=O + Cc1c[c]no1 | 484 |
| C-C | CC(=O)Nc1c[c]on1 + [CH3] | 472 |
| N-H | CC(=O)[N]c1cc(C)on1 + [H] | 427 |
| C-H | [CH2]C(=O)Nc1cc(C)on1 + [H] | 410 |
| C-H | [CH2]c1cc(NC(C)=O)no1 + [H] | 377 |
| C-C | [CH3] + Cc1cc(N[C]=O)no1 | 374 |
| C-N | C[C]=O + Cc1cc([NH])no1 | 362 |